Bonds broken and formed (computed, isolated molecules, 298.15 K, bond dissociation enthalpies in kJ/mol, ±2 kJ/mol):

CC(CBr)C(N)=O + chloromethane, CCl → acetamide, CC(N)=O + CC(Cl)CBr
Broken: C-C in CC(CBr)C(N)=O 345.1, C-Cl in chloromethane, CCl 349.7
Formed: C-C in acetamide, CC(N)=O 366.9, C-Cl in CC(Cl)CBr 339.9
ΔH = 694.8 - 706.8 = -12.0 kJ/mol

CC(CC#N)C(N)=O + water, O → CC(O)CC#N + formamide, NC=O
Broken: C-C in CC(CC#N)C(N)=O 363.1, O-H in water, O 496.4
Formed: C-O in CC(O)CC#N 406.4, C-H in formamide, NC=O 392.6
ΔH = 859.5 - 799.0 = 60.5 kJ/mol

CC(CC(=O)O)N(C)C + hydrogen sulfide, S → O=C(O)S + CC(C)N(C)C
Broken: C-C in CC(CC(=O)O)N(C)C 398.3, S-H in hydrogen sulfide, S 380.5
Formed: C-S in O=C(O)S 326.6, C-H in CC(C)N(C)C 423.6
ΔH = 778.8 - 750.2 = 28.6 kJ/mol

CC(CC(C)(C)C)OO + hydrogen, [H][H] → CC(O)CC(C)(C)C + water, O
Broken: O-O in CC(CC(C)(C)C)OO 185.4, H-H in hydrogen, [H][H] 435.4
Formed: O-H in CC(O)CC(C)(C)C 437.8, O-H in water, O 496.4
ΔH = 620.8 - 934.2 = -313.4 kJ/mol